# Effects of one substituent, computed (gas phase, 298.15 K, ±0.5 kcal/mol)

## Bond dissociation enthalpy

substituent: molecule, product, bond dissociation enthalpy (kcal/mol)
methylthio: CSCC(O)Cc1ccccc1, CSCC(O)[CH]c1ccccc1 + [H], 89.5
methoxycarbonyl: COC(=O)CC(O)Cc1ccccc1, COC(=O)CC(O)[CH]c1ccccc1 + [H], 90.0
fluoro: OC(CF)Cc1ccccc1, OC([CH]c1ccccc1)CF + [H], 90.5
H: CC(O)Cc1ccccc1, CC(O)[CH]c1ccccc1 + [H], 90.5
mercapto: OC(CS)Cc1ccccc1, OC([CH]c1ccccc1)CS + [H], 90.9

## Deprotonation enthalpy

substituent: molecule, product, deprotonation enthalpy (kcal/mol)
cyano: CC(=O)Nc1ccc(C#N)[nH]1, CC(=O)Nc1ccc(C#N)[n-]1, 331.1
chloro: CC(=O)Nc1ccc(Cl)[nH]1, CC(=O)Nc1ccc(Cl)[n-]1, 339.2
ethynyl: C#Cc1ccc(NC(C)=O)[nH]1, C#Cc1ccc(NC(C)=O)[n-]1, 340.9
cyclopropyl: CC(=O)Nc1ccc(C2CC2)[nH]1, CC(=O)Nc1ccc(C2CC2)[n-]1, 347.7
methyl: CC(=O)Nc1ccc(C)[nH]1, CC(=O)Nc1ccc(C)[n-]1, 349.5